## Enthalpies of isomers, calculated (gas phase, 298.15 K, from a machine-learned potential, ±0.2 kcal/mol)

### C10H13NO

| isomer | ΔH relative to the lowest isomer listed (kcal/mol) |
| --- | --- |
| N[C@@H]1CC[C@H]1Oc1ccccc1 | 0.0 |
| N[C@@H]1CC[C@@H]1Oc1ccccc1 | 1.1 |

### C12H11F3O

| isomer | ΔH relative to the lowest isomer listed (kcal/mol) |
| --- | --- |
| CO/C=C/C=C/c1ccc(C(F)(F)F)cc1 | 0.0 |
| CO/C=C\C=C\c1ccc(C(F)(F)F)cc1 | 1.1 |
| CO/C=C/C=C\c1ccc(C(F)(F)F)cc1 | 1.9 |
| CO/C=C\C=C/c1ccc(C(F)(F)F)cc1 | 3.4 |